**Computed geometry (isolated molecules, Å, at the energy minimum)**

20
C7H8F3NO
C -0.90 -0.82 -0.87
C -0.48 0.42 -0.55
H 1.07 -3.30 0.48
H 0.56 -0.05 1.32
H -1.62 -0.91 -1.67
H -2.31 -2.62 0.77
F 2.57 3.87 0.33
C 0.37 0.72 0.58
H -1.21 -3.97 0.48
C 1.26 3.96 0.20
F 0.98 4.82 -0.77
N 0.94 1.83 0.87
H -2.15 -3.28 -0.85
C -0.49 -2.08 -0.23
H 1.59 -1.68 -0.24
O 0.68 2.79 -0.15
F 0.78 4.44 1.34
H -0.84 1.26 -1.13
C -1.60 -3.05 0.06
C 0.79 -2.36 0.03

Structure: C=C(C)/C=C\C=N/OC(F)(F)F